Calculated enthalpies of isomers (gas phase, 298.15 K)

C11H15N7O4S (±0.3 kcal/mol):

| isomer | ΔH relative to the lowest isomer listed (kcal/mol) |
| --- | --- |
| C#Cc1nnn([C@](OC)(OCc2ncsn2)[C@H](O)NCCO)n1 | 2.0 |
| C#Cc1nnn([C@](OC)(OCc2ncsn2)[C@@H](O)NCCO)n1 | 0.0 |

C7H12OS (±0.4 kcal/mol):

| isomer | ΔH relative to the lowest isomer listed (kcal/mol) |
| --- | --- |
| C=CCOC(=S)CCC | 8.6 |
| CCC(=O)SCC1CC1 | 0.0 |

C11H19BrO (±0.2 kcal/mol):

| isomer | ΔH relative to the lowest isomer listed (kcal/mol) |
| --- | --- |
| CCO[C@H]1[C@H]2CCC[C@H]2CC[C@H]1Br | 1.5 |
| CCO[C@H]1[C@H]2CCC[C@H]2CC[C@@H]1Br | 0.9 |
| CCO[C@H]1[C@H]2CCC[C@@H]2CC[C@H]1Br | 0.3 |
| CCO[C@H]1[C@H]2CCC[C@@H]2CC[C@@H]1Br | 0.0 |

C10H15NO (±0.5 kcal/mol):

| isomer | ΔH relative to the lowest isomer listed (kcal/mol) |
| --- | --- |
| COc1cnccc1C(C)(C)C | 3.7 |
| COc1ccncc1C(C)(C)C | 2.0 |
| CC(C)(C)c1cnccc1CO | 1.1 |
| CC(C)(C)c1ccncc1CO | 0.0 |

C9H12F3N (±0.2 kcal/mol):

| isomer | ΔH relative to the lowest isomer listed (kcal/mol) |
| --- | --- |
| N#C[C@H]1CCC[C@H](C(F)(F)F)CC1 | 0.0 |
| N#C[C@H]1CCC[C@@H](C(F)(F)F)CC1 | 0.0 |

C17H20N4O3 (±1 kcal/mol):

| isomer | ΔH relative to the lowest isomer listed (kcal/mol) |
| --- | --- |
| CN(C)c1cnc2c(c1)C[C@H]([N+](=O)[O-])O[C@H]2NCc1ccccc1 | 90.5 |
| CC(=O)[C@H]1CCC[C@@H](NC(=O)c2cnnc3c(NO)cccc23)C1 | 51.1 |
| CNc1nc(C)c(C(=O)Cc2c[nH]c3c2COCC3)cc1C(N)=O | 0.0 |